Bond strengths, calculated (isolated molecules, 298.15 K, ±0.6 kcal/mol):

Cc1cccc2ccc(N(C)C)cc12

| bond | radicals formed | bond dissociation enthalpy (kcal/mol) |
| --- | --- | --- |
| C-C | methyl radical, [CH3] + CN(C)c1ccc2ccc[c]c2c1 | 103.6 |
| C-N | Cc1cccc2cc[c]cc12 + C[N]C | 95.0 |
| C-N | C[N]c1ccc2cccc(C)c2c1 + methyl radical, [CH3] | 68.6 |
| C-H | [CH2]c1cccc2ccc(N(C)C)cc12 + hydrogen atom, [H] | 88.7 |
| C-H | Cc1[c]ccc2ccc(N(C)C)cc12 + hydrogen atom, [H] | 112.4 |
| C-H | Cc1c[c]cc2ccc(N(C)C)cc12 + hydrogen atom, [H] | 112.8 |
| C-H | Cc1cc[c]c2ccc(N(C)C)cc12 + hydrogen atom, [H] | 113.1 |
| C-H | Cc1cccc2[c]cc(N(C)C)cc12 + hydrogen atom, [H] | 112.7 |
| C-H | Cc1cccc2c[c]c(N(C)C)cc12 + hydrogen atom, [H] | 111.1 |
| C-H | [CH2]N(C)c1ccc2cccc(C)c2c1 + hydrogen atom, [H] | 90.1 |
| C-H | Cc1cccc2ccc(N(C)C)[c]c12 + hydrogen atom, [H] | 111.5 |

Cc1cccc2ccc(N)cc12

| bond | radicals formed | bond dissociation enthalpy (kcal/mol) |
| --- | --- | --- |
| C-C | methyl radical, [CH3] + Nc1ccc2ccc[c]c2c1 | 103.5 |
| C-N | Cc1cccc2cc[c]cc12 + amino radical, [NH2] | 104.3 |
| C-H | [CH2]c1cccc2ccc(N)cc12 + hydrogen atom, [H] | 88.6 |
| C-H | Cc1[c]ccc2ccc(N)cc12 + hydrogen atom, [H] | 112.4 |
| C-H | Cc1c[c]cc2ccc(N)cc12 + hydrogen atom, [H] | 112.8 |
| C-H | Cc1cc[c]c2ccc(N)cc12 + hydrogen atom, [H] | 113.0 |
| C-H | Cc1cccc2[c]cc(N)cc12 + hydrogen atom, [H] | 112.9 |
| C-H | Cc1cccc2c[c]c(N)cc12 + hydrogen atom, [H] | 113.1 |
| N-H | Cc1cccc2ccc([NH])cc12 + hydrogen atom, [H] | 89.2 |
| C-H | Cc1cccc2ccc(N)[c]c12 + hydrogen atom, [H] | 113.1 |

Cc1cccc2ccc(S(C)(=O)=O)cc12

| bond | radicals formed | bond dissociation enthalpy (kcal/mol) |
| --- | --- | --- |
| C-C | methyl radical, [CH3] + CS(=O)(=O)c1ccc2ccc[c]c2c1 | 104.5 |
| C-S | Cc1cccc2cc[c]cc12 + C[S](=O)=O | 83.7 |
| C-S | Cc1cccc2ccc([S](=O)=O)cc12 + methyl radical, [CH3] | 71.7 |
| C-H | [CH2]c1cccc2ccc(S(C)(=O)=O)cc12 + hydrogen atom, [H] | 89.0 |
| C-H | Cc1[c]ccc2ccc(S(C)(=O)=O)cc12 + hydrogen atom, [H] | 112.9 |
| C-H | Cc1c[c]cc2ccc(S(C)(=O)=O)cc12 + hydrogen atom, [H] | 112.8 |
| C-H | Cc1cc[c]c2ccc(S(C)(=O)=O)cc12 + hydrogen atom, [H] | 113.6 |
| C-H | Cc1cccc2[c]cc(S(C)(=O)=O)cc12 + hydrogen atom, [H] | 113.3 |
| C-H | Cc1cccc2c[c]c(S(C)(=O)=O)cc12 + hydrogen atom, [H] | 114.4 |
| C-H | [CH2]S(=O)(=O)c1ccc2cccc(C)c2c1 + hydrogen atom, [H] | 104.2 |
| C-H | Cc1cccc2ccc(S(C)(=O)=O)[c]c12 + hydrogen atom, [H] | 114.2 |

Cc1cccc2ccc([N+](=O)[O-])cc12

| bond | radicals formed | bond dissociation enthalpy (kcal/mol) |
| --- | --- | --- |
| C-C | methyl radical, [CH3] + O=[N+]([O-])c1ccc2ccc[c]c2c1 | 104.6 |
| C-H | [CH2]c1cccc2ccc([N+](=O)[O-])cc12 + hydrogen atom, [H] | 88.9 |
| C-H | Cc1[c]ccc2ccc([N+](=O)[O-])cc12 + hydrogen atom, [H] | 113.0 |
| C-H | Cc1c[c]cc2ccc([N+](=O)[O-])cc12 + hydrogen atom, [H] | 112.9 |
| C-H | Cc1cc[c]c2ccc([N+](=O)[O-])cc12 + hydrogen atom, [H] | 113.7 |
| C-H | Cc1cccc2[c]cc([N+](=O)[O-])cc12 + hydrogen atom, [H] | 113.6 |
| C-H | Cc1cccc2c[c]c([N+](=O)[O-])cc12 + hydrogen atom, [H] | 115.7 |
| C-H | Cc1cccc2ccc([N+](=O)[O-])[c]c12 + hydrogen atom, [H] | 115.0 |
| C-N | Cc1cccc2cc[c]cc12 + O=[N+][O-] | 74.2 |